## Bond dissociation enthalpies of CC(=O)OC(CC(N)=O)C1CCC1, computed (gas phase, 298.15 K, machine-learned potential, ±0.6 kcal/mol)

bond: radicals formed | bond dissociation enthalpy (kcal/mol)
C-C: methyl radical, [CH3] + NC(=O)CC(O[C]=O)C1CCC1 | 94.9
C-O: acetyl radical, C[C]=O + NC(=O)CC([O])C1CCC1 | 100.1
C-O: CC([O])=O + NC(=O)C[CH]C1CCC1 | 90.7
C-C: CC(=O)O[CH]C1CCC1 + [CH2]C(N)=O | 86.4
C-C: [CH2]C(OC(C)=O)C1CCC1 + N[C]=O | 89.5
C-N: CC(=O)OC(C[C]=O)C1CCC1 + amino radical, [NH2] | 100.5
C-C: CC(=O)O[CH]CC(N)=O + [CH]1CCC1 | 91.5
C-H: [CH2]C(=O)OC(CC(N)=O)C1CCC1 + hydrogen atom, [H] | 98.5
C-H: CC(=O)O[C](CC(N)=O)C1CCC1 + hydrogen atom, [H] | 97.7
C-H: CC(=O)OC([CH]C(N)=O)C1CCC1 + hydrogen atom, [H] | 95.7
N-H: CC(=O)OC(CC([NH])=O)C1CCC1 + hydrogen atom, [H] | 113.8
C-H: CC(=O)OC(CC(N)=O)[C]1CCC1 + hydrogen atom, [H] | 100.0
C-H: CC(=O)OC(CC(N)=O)C1[CH]CC1 + hydrogen atom, [H] | 100.6
C-H: CC(=O)OC(CC(N)=O)C1C[CH]C1 + hydrogen atom, [H] | 100.0